Tautomeric equilibria (computed, gas phase, 298.15 K, from a machine-learned potential, ±0.016 eV)

{"tautomer_a": "NC=CC=C=[N+]([O-])O", "tautomer_b": "NC=CC=C[N+](=O)[O-]", "delta_h_a_to_b_ev": -1.658, "delta_g_a_to_b_ev": -1.658}
{"tautomer_a": "N=CCC=C=[N+]([O-])O", "tautomer_b": "NC=CC=C[N+](=O)[O-]", "delta_h_a_to_b_ev": -2.007, "delta_g_a_to_b_ev": -1.956}
{"tautomer_a": "N=CCC=C[N+](=O)[O-]", "tautomer_b": "NC=CC=C[N+](=O)[O-]", "delta_h_a_to_b_ev": -0.321, "delta_g_a_to_b_ev": -0.301}